(AgCl)5 clusters by shape (±1.7 kJ/mol), computed

shape: flat ring, puckered ring
neighbours per atom: 2.0, 2.0
length × width × height (Å): 7.6 × 7.2 × 0.1, 6.0 × 5.7 × 3.2
energy above the lowest (kJ/mol): 12, 0

Lowest (Å):
Cl -1.080 -0.643 3.388
Cl -1.611 -0.852 -2.621
Cl 1.500 2.818 1.569
Ag 0.390 0.367 -2.733
Cl 1.042 -3.423 0.270
Ag 0.003 -2.026 1.842
Ag -0.294 -2.157 -1.184
Ag 0.223 1.045 2.410
Cl 2.405 1.551 -2.850
Ag 1.907 2.123 -0.630


(CdO)18 clusters by shape (±0.4 kcal/mol)

shape                         neighbours per atom  length × width × height (Å)  energy above the lowest of the shapes tried (kcal/mol)
stack of 6 rings of 6 atoms   3.7                  10.8 × 4.6 × 4.0             13.4
block of 3 × 3 × 4 atoms      4.2                  6.8 × 4.8 × 4.7              0.0
hollow cage                   3.0                  9.3 × 6.4 × 5.9              32.6
block of 2 × 3 × 6 atoms      4.0                  10.9 × 4.7 × 2.6             23.4
stack of 3 rings of 12 atoms  3.3                  8.4 × 8.0 × 4.5              51.0

Lowest (Å):
Cd -0.004 0.004 0.036
O -0.179 -0.180 2.133
Cd -0.119 -0.117 4.354
O -0.013 -0.012 6.488
O -0.167 2.146 -0.208
Cd -0.217 2.146 2.124
O -0.233 2.147 4.259
Cd -0.101 2.149 6.571
Cd -0.005 4.287 0.033
O -0.182 4.472 2.130
Cd -0.121 4.413 4.350
O -0.015 4.311 6.485
O 2.137 -0.149 -0.221
Cd 2.141 -0.210 2.120
O 2.145 -0.225 4.257
Cd 2.149 -0.096 6.569
Cd 2.136 2.146 -0.254
O 2.140 2.146 2.011
Cd 2.143 2.148 4.320
O 2.147 2.151 6.582
O 2.136 4.442 -0.222
Cd 2.139 4.502 2.118
O 2.143 4.521 4.254
Cd 2.147 4.397 6.565
Cd 4.278 0.005 0.028
O 4.461 -0.179 2.125
Cd 4.409 -0.116 4.346
O 4.310 -0.010 6.481
O 4.438 2.146 -0.217
Cd 4.495 2.146 2.116
O 4.519 2.149 4.251
Cd 4.395 2.152 6.562
Cd 4.278 4.288 0.027
O 4.461 4.473 2.123
Cd 4.408 4.415 4.343
O 4.308 4.313 6.478


(CdS)16 clusters by shape (from a machine-learned potential, ±0.017 eV)

shape: stack of 4 rings of 8 atoms, hollow cage, block of 2 × 4 × 4 atoms
neighbours per atom: 3.5, 3.0, 4.0
length × width × height (Å): 8.0 × 6.4 × 6.4, 8.6 × 7.9 × 7.9, 8.0 × 8.0 × 3.0
energy above the lowest of the shapes tried (eV): 2.38, 0.00, 3.15

Lowest (Å):
atom,x,y,z
S,0.361,-0.327,4.628
Cd,-1.903,-0.190,3.612
Cd,0.499,1.920,3.574
S,-1.958,2.294,3.551
Cd,1.625,-1.802,3.149
S,-3.341,-1.876,2.592
Cd,-1.640,-3.356,1.661
S,0.659,-3.922,2.419
S,2.346,3.103,2.507
S,3.842,-1.140,2.369
Cd,3.571,1.204,1.588
Cd,-2.486,2.856,1.234
Cd,1.219,3.876,0.486
S,-1.143,4.515,0.048
Cd,-3.994,-0.686,0.565
S,-4.330,1.732,0.096
S,-1.390,-4.407,-0.576
S,-4.062,-1.376,-1.821
Cd,-2.018,-2.665,-2.167
Cd,0.997,-3.965,-0.043
Cd,3.800,-1.509,-0.089
S,2.884,-3.317,-1.446
S,4.542,0.792,-0.663
S,1.872,3.824,-1.911
Cd,2.871,1.621,-2.238
Cd,-0.576,3.455,-2.127
Cd,-3.383,1.001,-2.082
S,-1.894,2.101,-3.670
S,-0.582,-2.183,-4.081
Cd,-0.313,0.288,-4.076
Cd,1.709,-2.005,-3.134
S,2.172,0.230,-4.119